Computed binding of pairs of molecules (gas phase, best geometry found, against the relaxed molecules far apart, from a machine-learned potential, ±0.4 kJ/mol):

pair                                               energy gained on contact (kJ/mol)  closest contact
hydrosulfide, [SH-] with furan, c1ccoc1            33.5                               S···H 2.53 Å
C=CC(C)C with phenol, Oc1ccccc1                    20.1                               C···H 2.32 Å
CC(C)CCCl with hydrogen bromide, Br                16.8                               Cl···H 2.46 Å
C[C@@H]1C=CCC1 with acetone, CC(C)=O               17.5                               H···H 2.59 Å
guanidinium, NC(N)=[NH2+] with pyridine, c1ccncc1  96.6                               H···N 1.99 Å
Cl[C@@H]1CCN=N1 with furan, c1ccoc1                19.9                               H···O 2.70 Å